Proton affinities, calculated (gas phase, 298.15 K, ±0.5 kcal/mol)

**COC1CCN(C)CC1**

ion formed,atom,proton affinity (kcal/mol)
COC1CC[NH+](C)CC1,N,233.4

**CN=C(C)C1CO1**

ion formed,atom,proton affinity (kcal/mol)
C[NH+]=C(C)C1CO1,N,225.8

**C=Cc1cc(CN)no1**

ion formed,atom,proton affinity (kcal/mol)
C=Cc1cc(C[NH3+])no1,N,219.3
C=Cc1cc(CN)[nH+]o1,N,218.4

**CC(=O)OCC=NCF**

ion formed,atom,proton affinity (kcal/mol)
CC(=O)OCC=[NH+]CF,N,213.6

**CC(C=O)C(F)F**

ion formed,atom,proton affinity (kcal/mol)
CC(C=[OH+])C(F)F,O,184.7

**O=C(O)CSCCO**

ion formed,atom,proton affinity (kcal/mol)
OCCSCC(O)=[OH+],O,209.2
O=C(O)C[SH+]CCO,S,199.4